## Computed bond strengths of O=C(O)CC(=O)CCC(=O)OC(F)(F)F (isolated molecules, 298.15 K, machine-learned potential, ±0.6 kcal/mol)

| bond | radicals formed | bond dissociation enthalpy (kcal/mol) |
| --- | --- | --- |
| C-F | O=C(O)CC(=O)CCC(=O)O[C](F)F + fluorine atom ([F]) | 127.2 |
| O-H | [O]C(=O)CC(=O)CCC(=O)OC(F)(F)F + hydrogen atom ([H]) | 111.1 |
| C-O | O=[C]CC(=O)CCC(=O)OC(F)(F)F + hydroxyl radical ([OH]) | 109.3 |
| C-O | O=[C]CCC(=O)CC(=O)O + [O]C(F)(F)F | 104.5 |
| C-O | [O]C(=O)CCC(=O)CC(=O)O + F[C](F)F | 100.0 |
| C-H | O=C(O)CC(=O)C[CH]C(=O)OC(F)(F)F + hydrogen atom ([H]) | 96.3 |
| C-C | [CH2]CC(=O)CC(=O)O + O=[C]OC(F)(F)F | 96.2 |
| C-H | O=C(O)CC(=O)[CH]CC(=O)OC(F)(F)F + hydrogen atom ([H]) | 94.3 |
| C-H | O=C(O)[CH]C(=O)CCC(=O)OC(F)(F)F + hydrogen atom ([H]) | 92.5 |
| C-C | O=[C]CC(=O)O + [CH2]CC(=O)OC(F)(F)F | 86.8 |
| C-C | O=[C]O + [CH2]C(=O)CCC(=O)OC(F)(F)F | 85.5 |
| C-C | [CH2]C(=O)CC(=O)O + [CH2]C(=O)OC(F)(F)F | 82.1 |
| C-C | [CH2]C(=O)O + O=[C]CCC(=O)OC(F)(F)F | 80.4 |